**Bonds broken and formed (computed, isolated molecules, 298.15 K, bond dissociation enthalpies in kJ/mol, ±2 kJ/mol)**

O=NC(CS)c1ccco1 + [H][H] (hydrogen) → CS (methanethiol) + O=NCc1ccco1: ΔH -29.0 kJ/mol
  broken: C-C in O=NC(CS)c1ccco1 215.7, H-H in [H][H] (hydrogen) 435.4
  formed: C-H in CS (methanethiol) 396.7, C-H in O=NCc1ccco1 283.4